# Bonds broken and formed (calculated, isolated molecules, 298.15 K, bond dissociation enthalpies in kcal/mol, from a machine-learned potential, ±0.6 kcal/mol)

NCNS(=O)(=O)c1cccc(C2CC2)c1 + O → NO + CNS(=O)(=O)c1cccc(C2CC2)c1
Broken: N-C in NCNS(=O)(=O)c1cccc(C2CC2)c1 83.3, O-H in O 118.6
Formed: N-O in NO 63.6, C-H in CNS(=O)(=O)c1cccc(C2CC2)c1 96.1
ΔH = 201.9 - 159.7 = 42.2 kcal/mol

O=[N+]([O-])c1ccc(C2=CC2)cc1 + BrBr → BrC1=CC1 + O=[N+]([O-])c1ccc(Br)cc1
Broken: C-C in O=[N+]([O-])c1ccc(C2=CC2)cc1 118.4, Br-Br in BrBr 46.0
Formed: C-Br in BrC1=CC1 77.3, C-Br in O=[N+]([O-])c1ccc(Br)cc1 81.8
ΔH = 164.4 - 159.1 = 5.3 kcal/mol